# Torsional energies (computed, gas phase, the rest relaxed at each angle, atoms numbered as in the SMILES, hydrogens last, ±0.1 kcal/mol)

## c1cncc(-c2cccs2)c1

C4-C5-C6-C7 angle (degrees),relative energy (kcal/mol)
-150,0.1
-120,1.1
-90,2.3
-60,1.0
-30,0.0
0,0.4
30,0.0
60,1.0
90,2.3
120,1.1
150,0.1
180,0.4

## C=C(C)[C@@H]1COC(=O)C1

C1-C2-C4-C5 angle (degrees),relative energy (kcal/mol)
-150,1.1
-120,0.3
-90,0.5
-60,2.4
-30,1.1
0,0.3
30,1.1
60,1.5
90,1.0
120,0.0
150,1.2
180,3.1

## COC[C@@H]1CNC1=O

O2-C3-C4-C5 angle (degrees),relative energy (kcal/mol)
-150,3.5
-120,3.1
-90,0.6
-60,0.4
-30,3.1
0,3.2
30,0.5
60,0.8
90,4.8
120,6.6
150,3.9
180,2.5

## FC(F)(F)O[C@@H]1C=COC1

F1-C2-O5-C6 angle (degrees),relative energy (kcal/mol)
-150,1.2
-120,2.6
-90,1.6
-60,0.0
-30,1.2
0,2.6
30,1.6
60,0.0
90,1.1
120,2.6
150,1.7
180,0.0